Relaxed molecules: computed positions (Å); atoms in the order of the SMILES, hydrogens last

atom x y z
C1 1.54 1.12 0.20
C2 0.51 0.24 -0.49
C3 -0.23 1.00 -1.59
O4 -0.06 2.16 -1.83
C5 -0.51 -0.30 0.47
C6 -0.85 -1.59 0.54
C7 -1.83 -2.06 1.47
N8 -2.62 -2.46 2.21
H9 1.05 1.97 0.68
H10 2.25 1.51 -0.52
H11 2.07 0.55 0.96
H12 0.99 -0.61 -0.99
H13 -0.96 0.39 -2.16
H14 -0.99 0.41 1.12
H15 -0.38 -2.34 -0.09

Bonds of each atom but hydrogen, with their lengths:
C1: C2 1.52, H9 1.09, H10 1.08, H11 1.09
C2: C1 1.52, C3 1.53, C5 1.50, H12 1.10
C3: C2 1.53, O4 1.20, H13 1.11
O4: C3 1.20
C5: C2 1.50, C6 1.34, H14 1.08
C6: C5 1.34, C7 1.43, H15 1.09
C7: C6 1.43, N8 1.15
N8: C7 1.15

Double bonds: C3=O4, C5=C6
Triple bond: C7#N8

SMILES: C[C@H](C=O)/C=C/C#N


atom x y z
C1 -0.78 2.47 -0.20
O2 -1.36 2.31 1.09
C3 -1.68 0.99 1.39
S4 -0.23 -0.07 1.70
C5 -0.10 -0.90 0.14
O6 -0.84 -0.72 -0.79
C7 1.05 -1.89 0.08
C8 1.81 -1.76 -1.22
F9 2.44 -0.52 -1.26
H10 -1.43 2.05 -0.97
H11 -0.65 3.53 -0.35
H12 0.19 1.97 -0.25
H13 -2.24 0.50 0.59
H14 -2.25 1.00 2.32
H15 0.62 -2.89 0.15
H16 1.73 -1.75 0.93
H17 2.58 -2.52 -1.30
H18 1.13 -1.81 -2.07

Bonds of each atom but hydrogen, with their lengths:
C1: O2 1.42, H10 1.09, H11 1.08, H12 1.09
O2: C1 1.42, C3 1.39
C3: O2 1.39, S4 1.82, H13 1.09, H14 1.09
S4: C3 1.82, C5 1.77
C5: S4 1.77, O6 1.20, C7 1.52
O6: C5 1.20
C7: C5 1.52, C8 1.51, H15 1.09, H16 1.10
C8: C7 1.51, F9 1.39, H17 1.08, H18 1.09
F9: C8 1.39

Double bond: C5=O6

SMILES: COCSC(=O)CCF